Tautomeric equilibria, computed (gas phase, 298.15 K, ±0.5 kcal/mol)

tautomer A,tautomer B,ΔH (A to B) (kcal/mol),ΔG (A to B) (kcal/mol),B at equilibrium (%)
O=C(C=CCCl)CC1CC1,OC(C=CCCl)=CC1CC1,6.1,6.5,<1
O=C(C=CCF)CC(F)(F)F,OC(C=CCF)=CC(F)(F)F,6.5,6.9,<1